## Calculated enthalpies of isomers (isolated molecules, 298.15 K, ±0.014 eV)

### C12H15F3N4O4

| isomer | enthalpy above the lowest of these (eV) |
| --- | --- |
| NC(=O)[C@@]1(NO)OCCC[C@@H]1Cc1ccc(OC(F)(F)F)nn1 | 0.041 |
| NC(=O)[C@@]1(NO)OCCC[C@H]1Cc1ccc(OC(F)(F)F)nn1 | 0.000 |

### C13H22N4OS

| isomer | enthalpy above the lowest of these (eV) |
| --- | --- |
| CN[C@@]1(/N=C\CC(C)(C)c2cnon2)CCCSC1 | 0.372 |
| CN[C@@]1(/N=C/CC(C)(C)c2cnon2)CCCSC1 | 0.000 |

### C4H8N4OS

| isomer | enthalpy above the lowest of these (eV) |
| --- | --- |
| CC(C)ONc1nnns1 | 1.857 |
| COCN(C)c1nnsn1 | 0.341 |
| OCCNNc1ncns1 | 0.014 |
| NN(CCO)c1ncsn1 | 0.000 |